A distorted molecule: calculated positions (Å) and forces (eV/Å, ±0.009); atoms in the order of the SMILES, hydrogens last

N#C[C@H](CO)CCc1ccccc1:

Energy above the relaxed shape: 3.090 eV

26
positions, forces
N -2.261 -1.478 -2.081 -0.710 -0.123 -0.160
C -1.188 -1.282 -1.716 3.009 0.493 0.408
C 0.295 -1.039 -1.277 -1.582 1.008 -2.198
C 1.298 -1.543 -2.339 -4.828 -5.523 3.866
O 1.040 -3.140 -2.332 1.073 3.012 -0.311
C 0.470 -1.496 0.084 0.048 -3.430 4.466
C -0.648 -1.013 1.191 6.221 3.514 -2.746
C -0.374 0.521 1.212 -3.757 -2.382 -0.384
C 0.623 1.059 1.934 3.257 1.627 0.939
C 0.725 2.463 1.930 -0.031 -0.395 -0.706
C -0.140 3.266 1.251 -3.245 0.390 -0.892
C -1.330 2.753 0.610 6.110 -5.960 2.758
C -1.397 1.282 0.567 2.241 4.588 1.577
H 0.431 0.030 -1.181 -0.323 0.669 -0.564
H 1.142 -1.191 -3.249 -0.800 1.515 -3.992
H 2.233 -1.430 -2.023 3.795 0.309 1.284
H 0.287 -3.268 -2.913 -0.062 0.099 -0.071
H 1.512 -1.309 0.519 -1.375 0.377 -0.745
H 0.410 -2.608 0.212 0.077 0.652 -0.829
H -1.588 -1.094 0.877 -3.722 -1.217 -1.130
H -0.362 -1.471 2.069 0.110 -0.970 1.892
H 1.520 0.519 2.402 -1.892 0.328 -0.611
H 1.489 3.057 2.335 1.356 -0.158 1.064
H -0.049 4.341 1.352 0.175 -0.029 -0.148
H -2.045 3.328 0.292 -3.803 3.056 -1.991
H -2.277 0.927 0.158 -1.340 -1.449 -0.773